Conformers of CN(CP(C)C)N=O, computed (gas phase, atoms numbered as in the SMILES, hydrogens last, ±0.1 kcal/mol)

{"conformer": "1", "shape": "C1-N2-C3-P4 -80°; N2-C3-P4-C5 -78°; C1-N2-N7-O8 179°", "relative_energy_kcal_per_mol": 0.00}
{"conformer": "2", "shape": "C1-N2-C3-P4 -100°; N2-C3-P4-C5 -50°; C1-N2-N7-O8 -172°", "relative_energy_kcal_per_mol": 0.20}
{"conformer": "3", "shape": "C1-N2-C3-P4 -68°; N2-C3-P4-C5 -176°; C1-N2-N7-O8 -1°", "relative_energy_kcal_per_mol": 0.36}
{"conformer": "4", "shape": "C1-N2-C3-P4 102°; N2-C3-P4-C5 -80°; C1-N2-N7-O8 177°", "relative_energy_kcal_per_mol": 1.96}
{"conformer": "5", "shape": "C1-N2-C3-P4 -63°; N2-C3-P4-C5 103°; C1-N2-N7-O8 -1°", "relative_energy_kcal_per_mol": 2.89}